**Geometry and vibrations, calculated (isolated molecules, Å, at the energy minimum)**

COC(=O)[C@@H]1CC[C@@H](C(=O)O[C@H]2CCCCC[C@H]3NC[C@H]23)C1, C17H27NO4:

Harmonic vibrations (cm^-1): 9, 11, 21, 32, 52, 67, 96, 102, 126, 131, 157, 170, 174, 184, 211, 260, 264, 274, 279, 294, 314, 323, 344, 364, 391, 431, 466, 501, 519, 528, 579, 645, 656, 683, 744, 754, 761, 766, 776, 825, 851, 862, 875, 884, 901, 907, 913, 941, 962, 969, 973, 990, 1000, 1017, 1023, 1032, 1042, 1049, 1060, 1069, 1075, 1107, 1118, 1134, 1139, 1155, 1157, 1164, 1170, 1186, 1194, 1199, 1215, 1219, 1223, 1236, 1246, 1260, 1267, 1273, 1282, 1290, 1297, 1306, 1318, 1334, 1340, 1344, 1347, 1351, 1366, 1373, 1380, 1393, 1397, 1402, 1411, 1412, 1417, 1446, 1480, 1487, 1488, 1489, 1494, 1496, 1497, 1508, 1510, 1512, 1516, 1524, 1781, 1789, 2954, 3006, 3020, 3025, 3025, 3048, 3051, 3053, 3054, 3060, 3065, 3070, 3070, 3072, 3078, 3085, 3087, 3091, 3097, 3103, 3107, 3111, 3122, 3134, 3146, 3179, 3522
Zero-point energy: 1133.8 kJ/mol
Entropy at 298.15 K (vibrations below 60 cm^-1 counted as 60): 641.2 J/(mol K)
Rotational constants (GHz): 0.772, 0.099, 0.093

49
C17H27NO4
O -0.4189 -0.0763 -0.3506
H -0.3470 -0.0463 -6.0428
N -0.2001 1.9386 -4.2067
C 0.2361 -0.2275 0.8128
C -0.0887 2.1082 -2.7373
H -1.8234 1.9153 1.7692
C -0.0258 -1.8828 -4.9731
O 1.4118 -0.4853 0.8958
H -1.6097 -1.5908 -2.4334
H -0.3805 2.8453 3.8673
H -1.5996 1.6027 4.1854
H 0.8321 -2.2320 -1.0461
H 0.6792 -1.2016 3.1617
H -0.1593 -2.3491 -5.9507
C -0.7953 -2.3115 -2.5027
H 1.0553 -1.8575 -4.8101
H -0.9029 -0.9229 3.9072
C -0.1117 -0.4704 3.3105
H -0.1286 -3.7511 -3.9537
C -0.6787 1.8225 3.6418
O 1.5822 1.1391 6.0347
C 0.1349 0.5007 -4.0634
H -0.0858 2.0988 1.5900
C -0.5384 -0.4404 -5.0414
H -1.6207 -0.3959 -4.8952
H 1.6929 -0.0093 7.7611
H 0.8652 1.5449 7.9412
H 0.9199 2.3716 -2.4018
C -0.6854 -2.8104 -3.9475
H -1.6923 -3.0531 -4.2955
H -0.8122 2.7934 -2.3008
H -1.6420 -0.4307 1.7512
H 1.3028 -1.7768 -2.6574
C 0.3786 0.7844 4.0350
C 0.3692 -0.2218 -1.5592
H 1.3619 0.1801 -1.3562
C -0.8632 1.5719 2.1462
C 1.6945 1.0345 7.4584
C -0.3407 0.5984 -2.6025
O -0.3881 0.0795 6.2033
H -1.4134 0.4158 -2.5615
C -0.6841 0.0348 1.9760
H 0.4625 2.4754 -4.7512
H 2.6367 1.5066 7.7113
C 0.4920 -1.6957 -1.9312
H -1.1060 -3.1539 -1.8845
C 0.4587 0.6073 5.5260
H 1.3538 1.0897 3.6564
H 1.2221 0.3338 -4.0860

C[C@@H](CCc1ccccc1N)[C@@H]1CC[C@@H]2CCCC[C@@H]2C1, C20H31N:

Harmonic vibrations (cm^-1): 21, 26, 34, 69, 88, 111, 138, 167, 184, 195, 199, 212, 245, 256, 300, 308, 317, 332, 358, 361, 383, 409, 434, 444, 450, 463, 471, 502, 524, 542, 570, 603, 616, 637, 644, 718, 764, 772, 790, 798, 808, 828, 849, 856, 863, 866, 882, 897, 911, 943, 956, 960, 979, 984, 1000, 1000, 1009, 1013, 1032, 1060, 1062, 1078, 1087, 1089, 1110, 1111, 1122, 1128, 1150, 1155, 1168, 1174, 1177, 1180, 1206, 1226, 1231, 1251, 1262, 1280, 1292, 1294, 1302, 1303, 1314, 1329, 1334, 1338, 1348, 1351, 1360, 1368, 1372, 1376, 1381, 1385, 1386, 1392, 1403, 1408, 1412, 1417, 1418, 1483, 1486, 1488, 1490, 1495, 1496, 1496, 1502, 1506, 1510, 1512, 1520, 1539, 1633, 1651, 1671, 2979, 2989, 2993, 2996, 2997, 3013, 3014, 3015, 3018, 3018, 3028, 3028, 3030, 3030, 3039, 3059, 3060, 3066, 3071, 3072, 3074, 3080, 3084, 3098, 3121, 3166, 3186, 3196, 3209, 3563, 3665
Zero-point energy: 1250.8 kJ/mol
Entropy at 298.15 K (vibrations below 60 cm^-1 counted as 60): 595.6 J/(mol K)
Rotational constants (GHz): 0.763, 0.117, 0.114

52
C20H31N
C -3.2470 -4.9643 -0.1667
H -5.4631 -1.0255 -1.4146
C -0.0752 -0.3553 1.5611
C 3.8614 3.3932 0.5694
C 1.0445 -0.2349 -0.7195
C -0.8423 -1.6174 1.1416
H 0.8601 -0.7024 2.0168
C -0.8515 0.4142 2.6305
H 2.0120 0.0759 -2.6236
H 3.6814 0.7129 -0.1650
C -2.9170 -2.5588 -0.0335
C -2.1430 -1.3396 0.4009
H -1.2408 -0.2684 3.3870
H 3.8118 2.7598 1.4590
H -0.5986 0.9643 -0.0557
H 0.4036 -1.0255 -1.1123
H 4.6970 3.3031 -1.4072
C 2.4555 3.8103 0.1464
H -1.0581 -2.1936 2.0451
H -0.2250 1.1444 3.1384
C 1.6074 2.6275 -0.3245
H 1.9163 -0.7317 -0.2806
N -4.4938 -1.0868 -1.1506
H -1.6157 -4.0175 0.8362
C -4.0941 -2.3766 -0.7809
H -2.7869 -0.7216 1.0385
H -1.6974 0.9510 2.1974
H -2.9116 -5.9620 0.0767
H 4.2291 0.9091 -1.8172
C -4.4035 -4.7705 -0.9095
C 1.4746 0.6636 -1.8754
H 2.0681 1.3207 1.3471
C 2.3313 1.8443 -1.4270
H 0.5751 1.0497 -2.3655
C 4.5611 2.6330 -0.5523
H 5.5564 2.3177 -0.2353
C 0.3188 0.5441 0.3781
H -4.9814 -5.6172 -1.2528
H -5.7253 -3.3272 -1.7936
C -2.5174 -3.8589 0.2622
C -4.8245 -3.4827 -1.2130
H 2.5402 4.5283 -0.6753
H 1.9488 4.3257 0.9659
H 4.4402 4.2753 0.8478
H -4.2531 -0.3669 -0.4898
H 2.4535 2.5198 -2.2822
H 0.6506 2.3271 1.5634
C 3.7363 1.4269 -0.9909
H -0.2025 -2.2484 0.5226
H -1.9387 -0.7345 -0.4881
H 0.6847 3.0269 -0.7621
C 1.1877 1.7194 0.8326